Relaxed molecules, calculated positions (Å). Atoms in the order of the SMILES, hydrogens last

atom	x (Å)	y (Å)	z (Å)
C1	-2.387	-0.657	-0.927
C2	-1.230	-0.827	-0.001
O3	-0.574	-1.829	0.137
O4	-0.946	0.300	0.693
Si5	0.512	0.352	1.512
C6	1.906	0.137	0.273
C7	1.682	1.033	-0.900
O8	0.961	0.753	-1.830
H9	-2.096	0.050	-1.702
H10	-3.235	-0.236	-0.392
H11	-2.647	-1.610	-1.371
H12	0.528	1.710	2.077
H13	0.600	-0.650	2.580
H14	1.883	-0.904	-0.047
H15	2.853	0.364	0.765
H16	2.189	2.014	-0.868

SMILES: CC(=O)O[SiH2]CC=O


atom	x (Å)	y (Å)	z (Å)
C1	-0.807	-0.517	2.687
C2	-1.927	-0.453	1.657
C3	-1.585	-1.215	0.402
C4	-2.141	-0.826	-0.923
C5	-0.656	-0.639	-0.658
C6	-0.153	0.728	-0.519
C7	1.071	1.192	-0.831
C8	2.197	0.405	-1.378
C9	3.421	1.207	-1.749
O10	2.167	-0.802	-1.533
H11	0.109	-0.084	2.286
H12	-0.592	-1.551	2.958
H13	-1.072	0.021	3.597
H14	-2.845	-0.868	2.078
H15	-2.151	0.587	1.413
H16	-1.436	-2.277	0.557
H17	-2.423	-1.593	-1.626
H18	-2.741	0.074	-0.960
H19	0.018	-1.338	-1.123
H20	-0.859	1.456	-0.134
H21	1.264	2.249	-0.685
H22	3.772	1.776	-0.888
H23	4.204	0.543	-2.102
H24	3.166	1.926	-2.528

SMILES: CC[C@H]1C[C@H]1/C=C\C(C)=O


atom	x (Å)	y (Å)	z (Å)
N1	-2.358	0.532	2.537
C2	-2.366	-0.043	1.534
C3	-2.327	-0.819	0.265
N4	-3.703	-1.061	-0.119
N5	-1.571	-2.055	0.410
C6	-1.675	0.040	-0.833
C7	-0.221	0.335	-0.597
C8	0.767	-0.474	-1.159
C9	2.113	-0.221	-0.927
C10	2.480	0.855	-0.126
C11	3.930	1.106	0.164
F12	4.339	0.433	1.249
F13	4.179	2.399	0.393
F14	4.715	0.720	-0.848
C15	1.509	1.672	0.441
C16	0.166	1.412	0.202
H17	-3.704	-1.707	-0.898
H18	-4.217	-1.494	0.638
H19	-0.606	-1.863	0.651
H20	-1.963	-2.617	1.156
H21	-2.252	0.960	-0.912
H22	-1.797	-0.519	-1.761
H23	0.479	-1.306	-1.787
H24	2.872	-0.847	-1.374
H25	1.799	2.511	1.056
H26	-0.587	2.052	0.642

SMILES: N#CC(N)(N)Cc1ccc(C(F)(F)F)cc1


atom	x (Å)	y (Å)	z (Å)
C1	0.720	-1.322	0.092
C2	0.493	-0.005	0.239
C3	1.507	0.881	0.898
C4	-0.763	0.591	-0.250
C5	-1.770	-0.309	-0.913
S6	-1.067	2.187	-0.084
H7	1.640	-1.762	0.448
H8	0.009	-1.982	-0.379
H9	1.081	1.383	1.765
H10	1.837	1.664	0.216
H11	2.369	0.296	1.211
H12	-2.640	0.266	-1.213
H13	-1.334	-0.783	-1.794
H14	-2.082	-1.102	-0.233

SMILES: C=C(C)C(C)=S


atom	x (Å)	y (Å)	z (Å)
C1	1.864	-0.150	2.258
O2	0.660	-0.048	1.481
C3	0.849	-0.088	0.169
O4	1.914	-0.201	-0.381
C5	-0.426	0.028	-0.588
C6	-0.515	0.009	-1.919
C7	-1.944	0.156	-2.290
O8	-2.447	0.189	-3.367
O9	-2.671	0.262	-1.121
C10	-1.806	0.193	-0.037
O11	-2.193	0.262	1.082
H12	2.533	0.670	2.014
H13	2.360	-1.094	2.053
H14	1.542	-0.096	3.290
H15	0.280	-0.093	-2.639

SMILES: COC(=O)C1=CC(=O)OC1=O


atom	x (Å)	y (Å)	z (Å)
C1	2.224	-1.299	-2.181
O2	1.423	-0.755	-1.134
C3	0.216	-0.278	-1.493
N4	-0.127	-0.315	-2.766
C5	-1.339	0.151	-3.104
C6	-2.236	0.659	-2.187
C7	-1.853	0.690	-0.846
C8	-0.610	0.220	-0.458
C9	-0.202	0.230	0.963
C10	1.061	0.677	1.363
C11	1.409	0.724	2.706
C12	0.484	0.308	3.647
F13	0.819	0.343	4.947
C14	-0.771	-0.146	3.293
C15	-1.106	-0.181	1.944
H16	1.712	-2.126	-2.669
H17	2.455	-0.542	-2.925
H18	3.128	-1.645	-1.691
H19	-1.582	0.108	-4.158
H20	-3.198	1.030	-2.505
H21	-2.519	1.097	-0.097
H22	1.774	0.995	0.618
H23	2.378	1.075	3.027
H24	-1.461	-0.472	4.058
H25	-2.080	-0.549	1.650

SMILES: COc1ncccc1-c1ccc(F)cc1